Computed bond dissociation enthalpy by substituent (gas phase, 298.15 K, from a machine-learned potential, ±0.6 kcal/mol)

substituent,molecule,product,bond dissociation enthalpy (kcal/mol)
difluoromethyl,CC(=O)OC(=O)CCC(=O)C(F)F,[CH2]CC(=O)OC(C)=O + O=[C]C(F)F,89.0
cyano,CC(=O)OC(=O)CCC(=O)C#N,[CH2]CC(=O)OC(C)=O + N#C[C]=O,88.7
4-cyanophenyl,CC(=O)OC(=O)CCC(=O)c1ccc(C#N)cc1,[CH2]CC(=O)OC(C)=O + N#Cc1ccc([C]=O)cc1,87.2
tert-butyl,CC(=O)OC(=O)CCC(=O)C(C)(C)C,[CH2]CC(=O)OC(C)=O + CC(C)(C)[C]=O,85.1
H,CC(=O)OC(=O)CCC=O,[CH2]CC(=O)OC(C)=O + [CH]=O,85.6
allyl,C=CCC(=O)CCC(=O)OC(C)=O,C=CC[C]=O + [CH2]CC(=O)OC(C)=O,86.3
carboxy,CC(=O)OC(=O)CCC(=O)C(=O)O,[CH2]CC(=O)OC(C)=O + O=[C]C(=O)O,88.8
methyl,CC(=O)CCC(=O)OC(C)=O,C[C]=O + [CH2]CC(=O)OC(C)=O,86.2